# Electron affinities of radicals, computed (isolated molecules, 298.15 K, machine-learned potential, ±0.02 eV)

radical: anion; electron affinity (eV)
C=Cc1ccnc([S])n1: C=Cc1ccnc([S-])n1; 2.773
C#Cc1ccnc([S])n1: C#Cc1ccnc([S-])n1; 2.898
C=Cc1nccc([S])n1: C=Cc1nccc([S-])n1; 3.122
CCc1ccnc([O])n1: CCc1ccnc([O-])n1; 3.180
C#Cc1ccnc([O])n1: C#Cc1ccnc([O-])n1; 3.440
C=Cc1nccc([O])n1: C=Cc1nccc([O-])n1; 3.452
[C]#Cc1ccnc(C)n1: [C-]#Cc1ccnc(C)n1; 3.697
[C]#Cc1ccnc(O)n1: [C-]#Cc1ccnc(O)n1; 3.847
[C]#Cc1ccnc(S)n1: [C-]#Cc1ccnc(S)n1; 3.883